Calculated conformers of NCc1cccc(NC(=O)c2nccs2)c1/N=C\[C@@H]1CCOS1 (gas phase, atoms numbered as in the SMILES, hydrogens last, ±0.1 kcal/mol):

conformer: shape | energy above the lowest (kcal/mol)
1: H24-N1-C2-C3 64°; N1-C2-C3-C4 -101°; C6-C7-N8-C9 13°; C7-N8-C9-O10 -4°; N8-C9-C11-N12 -2° | 0.00
2: H24-N1-C2-C3 -73°; N1-C2-C3-C4 -103°; C6-C7-N8-C9 19°; C7-N8-C9-O10 -3°; N8-C9-C11-N12 -4° | 3.76
3: H24-N1-C2-C3 58°; N1-C2-C3-C4 -113°; C6-C7-N8-C9 -16°; C7-N8-C9-O10 -3°; N8-C9-C11-N12 -5° | 4.13
4: H24-N1-C2-C3 -57°; N1-C2-C3-C4 111°; C6-C7-N8-C9 15°; C7-N8-C9-O10 -4°; N8-C9-C11-N12 -4° | 4.23
5: H24-N1-C2-C3 -179°; N1-C2-C3-C4 101°; C6-C7-N8-C9 16°; C7-N8-C9-O10 -5°; N8-C9-C11-N12 -6° | 7.19